**Conformers, calculated (isolated molecules, atoms numbered as in the SMILES, hydrogens last, machine-learned potential, ±0.1 kcal/mol)**

**C=C[C@H](C)O/C=C/c1ccc(C)cc1**

conformer: shape | ΔE (kcal/mol)
1: C1-C2-C3-C4 -105°; C2-C3-O5-C6 -77°; C3-O5-C6-C7 3°; C6-C7-C8-C9 27° | 0.00
2: C1-C2-C3-C4 -121°; C2-C3-O5-C6 -69°; C3-O5-C6-C7 167°; C6-C7-C8-C9 159° | 0.42
3: C1-C2-C3-C4 123°; C2-C3-O5-C6 -157°; C3-O5-C6-C7 -1°; C6-C7-C8-C9 -25° | 0.78
4: C1-C2-C3-C4 -18°; C2-C3-O5-C6 -79°; C3-O5-C6-C7 2°; C6-C7-C8-C9 -155° | 1.14
5: C1-C2-C3-C4 123°; C2-C3-O5-C6 -163°; C3-O5-C6-C7 -158°; C6-C7-C8-C9 -159° | 1.16

**C=C[C@H](C)O/C=C\c1ccc(C)cc1**

1: C1-C2-C3-C4 -118°; C2-C3-O5-C6 -69°; C3-O5-C6-C7 177°; C6-C7-C8-C9 -178° | 0.00
2: C1-C2-C3-C4 -121°; C2-C3-O5-C6 -70°; C3-O5-C6-C7 171°; C6-C7-C8-C9 -177° | 0.05
3: C1-C2-C3-C4 -117°; C2-C3-O5-C6 -67°; C3-O5-C6-C7 -174°; C6-C7-C8-C9 -1° | 0.06
4: C1-C2-C3-C4 -114°; C2-C3-O5-C6 -164°; C3-O5-C6-C7 -166°; C6-C7-C8-C9 175° | 1.09
5: C1-C2-C3-C4 -114°; C2-C3-O5-C6 -162°; C3-O5-C6-C7 -165°; C6-C7-C8-C9 -4° | 1.10

**CCc1cc(C)cc(Cl)n1**

1: C1-C2-C3-C4 107° | 0.00
2: C1-C2-C3-C4 -106° | 0.03

**FC(F)(F)c1nc(Cc2ccccc2)cs1**

1: F1-C2-C5-N6 -179°; N6-C7-C8-C9 -178°; C7-C8-C9-C10 -89° | 0.00
2: F1-C2-C5-N6 60°; N6-C7-C8-C9 76°; C7-C8-C9-C10 114° | 0.88
3: F1-C2-C5-N6 -68°; N6-C7-C8-C9 -80°; C7-C8-C9-C10 -115° | 0.92
4: F1-C2-C5-N6 115°; N6-C7-C8-C9 72°; C7-C8-C9-C10 104° | 1.59

**O=C(CC(=O)c1ccccc1)B(O)O**

1: O1-C2-C3-C4 -115°; C2-C3-C4-O5 -82°; C3-C4-C6-C7 -13°; O1-C2-B12-O13 -10°; C2-B12-O13-H22 2°; hydrogen bond O14-H···O5 1.92 Å | 0.00
2: O1-C2-C3-C4 -95°; C2-C3-C4-O5 -94°; C3-C4-C6-C7 174°; O1-C2-B12-O13 9°; C2-B12-O13-H22 -1° | 2.47
3: O1-C2-C3-C4 -123°; C2-C3-C4-O5 73°; C3-C4-C6-C7 -16°; O1-C2-B12-O13 -180°; C2-B12-O13-H22 -3°; hydrogen bond O14-H···O1 2.21 Å | 5.90
4: O1-C2-C3-C4 137°; C2-C3-C4-O5 9°; C3-C4-C6-C7 176°; O1-C2-B12-O13 -45°; C2-B12-O13-H22 179° | 7.12

**OB(O)c1ccc(-c2ccco2)[nH]1**

1: H14-O1-B2-O3 180°; O1-B2-O3-H15 0°; O1-B2-C4-C5 -1°; C6-C7-C8-C9 -2° | 0.00
2: H14-O1-B2-O3 0°; O1-B2-O3-H15 -180°; O1-B2-C4-C5 180°; C6-C7-C8-C9 175° | 0.90
3: H14-O1-B2-O3 0°; O1-B2-O3-H15 0°; O1-B2-C4-C5 0°; C6-C7-C8-C9 -2° | 3.10